# Bonds broken and formed, calculated (gas phase, 298.15 K, bond dissociation enthalpies in kcal/mol, from a machine-learned potential, ±0.6 kcal/mol)

CC(=O)c1cccc(C(=O)OC[N+](=O)[O-])c1 + ammonia (N) → methylamine (CN) + O=Cc1cccc(C(=O)OC[N+](=O)[O-])c1; broken C-C in CC(=O)c1cccc(C(=O)OC[N+](=O)[O-])c1 85.9, N-H in ammonia (N) 107.2; formed C-N in methylamine (CN) 84.2, C-H in O=Cc1cccc(C(=O)OC[N+](=O)[O-])c1 91.3; ΔH 193.1 - 175.5 = 17.6 kcal/mol

N#CCOC(=O)NCS + chlorine (ClCl) → N#CC(Cl)OC(=O)NCS + hydrogen chloride (Cl); broken C-H in N#CCOC(=O)NCS 90.2, Cl-Cl in chlorine (ClCl) 57.8; formed C-Cl in N#CC(Cl)OC(=O)NCS 69.6, H-Cl in hydrogen chloride (Cl) 103.0; ΔH 148.0 - 172.6 = -24.6 kcal/mol

COc1nccc([N+](=O)[O-])n1 + methane (C) → nitromethane (C[N+](=O)[O-]) + COc1ncccn1; broken N-C in COc1nccc([N+](=O)[O-])n1 64.0, C-H in methane (C) 104.7; formed N-C in nitromethane (C[N+](=O)[O-]) 60.5, C-H in COc1ncccn1 106.4; ΔH 168.7 - 166.9 = 1.8 kcal/mol

C=Cc1ccc2cccc(CC)c2c1 + water (O) → methanol (CO) + C=Cc1ccc2cccc(C)c2c1; broken C-C in C=Cc1ccc2cccc(CC)c2c1 76.1, O-H in water (O) 118.6; formed C-O in methanol (CO) 91.8, C-H in C=Cc1ccc2cccc(C)c2c1 88.7; ΔH 194.7 - 180.5 = 14.2 kcal/mol